# Enthalpies of homolysis of CC(Br)CC1CC1 (calculated, isolated molecules, 298.15 K, ±0.4 kcal/mol)

bond	radicals formed	enthalpy of homolysis (kcal/mol)
C-C	methyl radical, [CH3] + Br[CH]CC1CC1	90.0
C-Br	C[CH]CC1CC1 + bromine atom, [Br]	71.8
C-C	C[CH]Br + [CH2]C1CC1	86.7
C-C	[CH2]C(C)Br + [CH]1CC1	96.8
C-H	[CH2]C(Br)CC1CC1 + hydrogen atom, [H]	99.7
C-H	C[C](Br)CC1CC1 + hydrogen atom, [H]	97.5
C-H	CC(Br)[CH]C1CC1 + hydrogen atom, [H]	93.8
C-H	CC(Br)C[C]1CC1 + hydrogen atom, [H]	106.5
C-H	CC(Br)CC1[CH]C1 + hydrogen atom, [H]	108.9